Calculated geometry of N#CCCNC(=O)[C@H](N)C=O, C6H9N3O2 (isolated molecules, Å, at the energy minimum)

20
N#CCCNC(=O)[C@H](N)C=O
H 1.686 0.227 2.286
H -0.583 0.745 0.914
C 2.542 1.445 -0.555
H 2.670 1.208 -1.620
C -1.873 0.015 -0.657
C -2.238 -1.932 0.817
C 1.779 0.408 0.251
H -1.816 0.290 -1.708
H -3.112 -1.712 -1.068
N 1.467 0.904 1.572
H -2.669 0.585 -0.185
H 2.405 -0.490 0.247
H 2.006 1.744 1.744
H -1.377 -2.034 -1.083
C -2.168 -1.486 -0.573
O 2.967 2.458 -0.061
O 0.668 -0.518 -1.662
N -2.275 -2.241 1.931
N -0.628 0.360 -0.017
C 0.548 0.025 -0.574

Rotational constants (GHz): 2.264, 0.578, 0.512